## Calculated effects of one substituent (isolated molecules, 298.15 K, machine-learned potential, ±0.6 kcal/mol)

### Bond dissociation enthalpy

substituent: molecule; product; bond dissociation enthalpy (kcal/mol)
acetamido: C=Cc1cccc(NC(=O)CNC(C)=O)c1; C=Cc1c[c]cc(NC(=O)CNC(C)=O)c1 + [H]; 112.4
aminomethyl: C=Cc1cccc(NC(=O)CCN)c1; C=Cc1c[c]cc(NC(=O)CCN)c1 + [H]; 112.6
amino: C=Cc1cccc(NC(=O)CN)c1; C=Cc1c[c]cc(NC(=O)CN)c1 + [H]; 112.8
methoxycarbonyl: C=Cc1cccc(NC(=O)CC(=O)OC)c1; C=Cc1c[c]cc(NC(=O)CC(=O)OC)c1 + [H]; 112.8
dimethylamino: C=Cc1cccc(NC(=O)CN(C)C)c1; C=Cc1c[c]cc(NC(=O)CN(C)C)c1 + [H]; 112.8
cyclopropyl: C=Cc1cccc(NC(=O)CC2CC2)c1; C=Cc1c[c]cc(NC(=O)CC2CC2)c1 + [H]; 112.8
methyl: C=Cc1cccc(NC(=O)CC)c1; C=Cc1c[c]cc(NC(=O)CC)c1 + [H]; 112.8
carbamoyl: C=Cc1cccc(NC(=O)CC(N)=O)c1; C=Cc1c[c]cc(NC(=O)CC(N)=O)c1 + [H]; 112.8
methoxy: C=Cc1cccc(NC(=O)COC)c1; C=Cc1c[c]cc(NC(=O)COC)c1 + [H]; 112.8
vinyl: C=CCC(=O)Nc1cccc(C=C)c1; C=CCC(=O)Nc1c[c]cc(C=C)c1 + [H]; 112.8
tert-butyl: C=Cc1cccc(NC(=O)CC(C)(C)C)c1; C=Cc1c[c]cc(NC(=O)CC(C)(C)C)c1 + [H]; 112.8
acetyl: C=Cc1cccc(NC(=O)CC(C)=O)c1; C=Cc1c[c]cc(NC(=O)CC(C)=O)c1 + [H]; 112.8
H: C=Cc1cccc(NC(C)=O)c1; C=Cc1c[c]cc(NC(C)=O)c1 + [H]; 112.9
phenyl: C=Cc1cccc(NC(=O)Cc2ccccc2)c1; C=Cc1c[c]cc(NC(=O)Cc2ccccc2)c1 + [H]; 112.9
isopropyl: C=Cc1cccc(NC(=O)CC(C)C)c1; C=Cc1c[c]cc(NC(=O)CC(C)C)c1 + [H]; 112.9
ethyl: C=Cc1cccc(NC(=O)CCC)c1; C=Cc1c[c]cc(NC(=O)CCC)c1 + [H]; 112.9
acetoxy: C=Cc1cccc(NC(=O)COC(C)=O)c1; C=Cc1c[c]cc(NC(=O)COC(C)=O)c1 + [H]; 112.9
carboxy: C=Cc1cccc(NC(=O)CC(=O)O)c1; C=Cc1c[c]cc(NC(=O)CC(=O)O)c1 + [H]; 112.9
methylthio: C=Cc1cccc(NC(=O)CSC)c1; C=Cc1c[c]cc(NC(=O)CSC)c1 + [H]; 112.9
mercapto: C=Cc1cccc(NC(=O)CS)c1; C=Cc1c[c]cc(NC(=O)CS)c1 + [H]; 112.9
formyl: C=Cc1cccc(NC(=O)CC=O)c1; C=Cc1c[c]cc(NC(=O)CC=O)c1 + [H]; 112.9
ethynyl: C#CCC(=O)Nc1cccc(C=C)c1; C#CCC(=O)Nc1c[c]cc(C=C)c1 + [H]; 112.9
hydroxymethyl: C=Cc1cccc(NC(=O)CCO)c1; C=Cc1c[c]cc(NC(=O)CCO)c1 + [H]; 113.0
hydroxy: C=Cc1cccc(NC(=O)CO)c1; C=Cc1c[c]cc(NC(=O)CO)c1 + [H]; 113.0
fluoro: C=Cc1cccc(NC(=O)CF)c1; C=Cc1c[c]cc(NC(=O)CF)c1 + [H]; 113.0
chloro: C=Cc1cccc(NC(=O)CCl)c1; C=Cc1c[c]cc(NC(=O)CCl)c1 + [H]; 113.0
bromo: C=Cc1cccc(NC(=O)CBr)c1; C=Cc1c[c]cc(NC(=O)CBr)c1 + [H]; 113.0
trifluoromethyl: C=Cc1cccc(NC(=O)CC(F)(F)F)c1; C=Cc1c[c]cc(NC(=O)CC(F)(F)F)c1 + [H]; 113.0
methylsulfonyl: C=Cc1cccc(NC(=O)CS(C)(=O)=O)c1; C=Cc1c[c]cc(NC(=O)CS(C)(=O)=O)c1 + [H]; 113.1
cyano: C=Cc1cccc(NC(=O)CC#N)c1; C=Cc1c[c]cc(NC(=O)CC#N)c1 + [H]; 113.1
nitro: C=Cc1cccc(NC(=O)C[N+](=O)[O-])c1; C=Cc1c[c]cc(NC(=O)C[N+](=O)[O-])c1 + [H]; 113.1

### Imine formation with methylamine with CN

substituent: molecule; product; reaction enthalpy (kcal/mol)
nitro: C=CC(=O)C[N+](=O)[O-]; C=CC(C[N+](=O)[O-])=NC + O; -3.9
carboxy: C=CC(=O)CC(=O)O; C=CC(CC(=O)O)=NC + O; -3.7
cyano: C=CC(=O)CC#N; C=CC(CC#N)=NC + O; -2.7
bromo: C=CC(=O)CBr; C=CC(CBr)=NC + O; -2.7
trifluoromethoxy: C=CC(=O)COC(F)(F)F; C=CC(COC(F)(F)F)=NC + O; -2.6
chloro: C=CC(=O)CCl; C=CC(CCl)=NC + O; -2.5
2-furyl: C=CC(=O)Cc1ccco1; C=CC(Cc1ccco1)=NC + O; -2.3
methoxycarbonyl: C=CC(=O)CC(=O)OC; C=CC(CC(=O)OC)=NC + O; -2.3
isopropenyl: C=CC(=O)CC(=C)C; C=CC(CC(=C)C)=NC + O; -2.1
2-hydroxyethyl: C=CC(=O)CCCO; C=CC(CCCO)=NC + O; -2.1
4-cyanophenyl: C=CC(=O)Cc1ccc(C#N)cc1; C=CC(Cc1ccc(C#N)cc1)=NC + O; -2.0
vinyl: C=CCC(=O)C=C; C=CCC(C=C)=NC + O; -2.0
dihydroxyboryl: C=CC(=O)CB(O)O; C=CC(CB(O)O)=NC + O; -1.9
ethynyl: C#CCC(=O)C=C; C#CCC(C=C)=NC + O; -1.8
carbamoyl: C=CC(=O)CC(N)=O; C=CC(CC(N)=O)=NC + O; -1.8
methoxy: C=CC(=O)COC; C=CC(COC)=NC + O; -1.8
phenyl: C=CC(=O)Cc1ccccc1; C=CC(Cc1ccccc1)=NC + O; -1.7
fluoro: C=CC(=O)CF; C=CC(CF)=NC + O; -1.7
hydroxy: C=CC(=O)CO; C=CC(CO)=NC + O; -1.7
mercapto: C=CC(=O)CS; C=CC(CS)=NC + O; -1.7
4-methoxyphenyl: C=CC(=O)Cc1ccc(OC)cc1; C=CC(Cc1ccc(OC)cc1)=NC + O; -1.7
acetamido: C=CC(=O)CNC(C)=O; C=CC(CNC(C)=O)=NC + O; -1.6
4-aminophenyl: C=CC(=O)Cc1ccc(N)cc1; C=CC(Cc1ccc(N)cc1)=NC + O; -1.6
cyanomethyl: C=CC(=O)CCC#N; C=CC(CCC#N)=NC + O; -1.5
difluoromethyl: C=CC(=O)CC(F)F; C=CC(CC(F)F)=NC + O; -1.3
oxiranyl: C=CC(=O)CC1CO1; C=CC(CC1CO1)=NC + O; -1.3
H: C=CC(C)=O; C=CC(C)=NC + O; -1.1
methylsulfinyl: C=CC(=O)CS(C)=O; C=CC(CS(C)=O)=NC + O; -1.0
benzyl: C=CC(=O)CCc1ccccc1; C=CC(CCc1ccccc1)=NC + O; -0.9
isopropyl: C=CC(=O)CC(C)C; C=CC(CC(C)C)=NC + O; -0.9
methoxymethyl: C=CC(=O)CCOC; C=CC(CCOC)=NC + O; -0.8
cyclopropyl: C=CC(=O)CC1CC1; C=CC(CC1CC1)=NC + O; -0.7
propargyl: C#CCCC(=O)C=C; C#CCCC(C=C)=NC + O; -0.7
fluoromethyl: C=CC(=O)CCF; C=CC(CCF)=NC + O; -0.7
trimethylsilyl: C=CC(=O)C[Si](C)(C)C; C=CC(C[Si](C)(C)C)=NC + O; -0.6
tert-butyl: C=CC(=O)CC(C)(C)C; C=CC(CC(C)(C)C)=NC + O; -0.6
cyclobutyl: C=CC(=O)CC1CCC1; C=CC(CC1CCC1)=NC + O; -0.5
allyl: C=CCCC(=O)C=C; C=CCCC(C=C)=NC + O; -0.3
aminomethyl: C=CC(=O)CCN; C=CC(CCN)=NC + O; -0.3
hydroxymethyl: C=CC(=O)CCO; C=CC(CCO)=NC + O; 1.7